**Calculated geometry (gas phase, Å, at the energy minimum)**

23
C11H9FO2
H 2.5163 -0.9966 0.8192
C -2.7230 -1.6279 1.2682
C 2.7480 1.3631 -0.7223
C 1.4972 2.1231 -2.5992
O -2.5907 -1.0985 0.2097
H 3.5227 2.7008 -2.2333
C -0.5233 -1.2428 1.7803
H -4.7787 -2.1041 1.1557
H -3.7815 -3.3053 2.0134
C 0.3921 1.4033 -2.1931
H 3.6666 1.3523 -0.1496
C 2.6822 2.1200 -1.8841
C 0.5347 -0.7832 1.4492
H -4.1773 -1.7869 2.8048
C 1.7907 -0.1978 0.9872
F 1.4225 2.8560 -3.7245
H 2.2038 0.4329 1.7763
O -1.6749 -1.7549 2.1747
H -0.3854 0.0853 -0.6924
C 0.4756 0.6494 -1.0246
H -0.5146 1.4343 -2.7785
C -3.9541 -2.2446 1.8441
C 1.6512 0.6220 -0.2812
SMILES: CC(=O)OC#CCc1ccc(F)cc1

23
C11H10O2
C 4.6384 1.4483 0.9337
O 2.2360 1.6557 0.7612
C -2.4128 1.1365 0.3684
H 5.0410 0.7899 1.7004
H -0.3031 0.7409 0.2367
H -4.5563 1.2606 0.3813
C -3.8638 -0.6102 -0.4174
H -4.8570 -0.9951 -0.6012
C 3.2406 1.0340 0.6128
C -0.2919 -1.7884 -0.8796
C -2.7546 -1.3826 -0.7322
C -1.4637 -0.9039 -0.5022
H 5.2635 1.3491 0.0498
H -2.2727 2.1185 0.7980
H -0.4097 -2.7606 -0.3972
H 4.6357 2.4733 1.2845
C 1.0137 -1.2363 -0.5279
O 3.2517 -0.2543 0.0889
H -0.3217 -1.9745 -1.9553
C -1.2991 0.3608 0.0520
H -2.8891 -2.3678 -1.1617
C -3.6945 0.6564 0.1354
C 2.0693 -0.7503 -0.2284
SMILES: CC(=O)OC#CCc1ccccc1

22
C10H9NO2
C -1.4326 4.5094 -0.2243
C -0.9663 3.0929 -0.1736
H -0.5905 5.1537 -0.4460
H -1.7126 -2.1687 -0.5664
H 0.9298 0.1474 -0.1159
H -1.5630 -2.0448 1.1700
H 2.4871 -4.4649 0.1488
C -1.1989 -1.6265 0.2297
O -2.0579 2.2535 0.0346
C -1.7745 0.9661 0.0992
C 2.1105 -3.4515 0.0948
C 2.5730 -1.2410 -0.1375
H -1.8696 4.7787 0.7352
H -2.2051 4.6148 -0.9822
N 3.0280 -2.4925 -0.0687
C -1.5490 -0.2109 0.1594
C 0.7495 -3.2071 0.1946
H 0.0610 -4.0313 0.3287
C 1.2282 -0.8899 -0.0509
H 3.3222 -0.4706 -0.2687
O 0.1443 2.6781 -0.2819
C 0.2865 -1.8949 0.1211
SMILES: CC(=O)OC#CCc1ccncc1

17
C5H7BO4
H 4.8989 0.8665 2.1137
H -1.1878 -0.6891 1.5443
H -3.0855 0.9862 -1.7778
H -0.5047 -1.9439 0.5180
O -1.2019 -0.2701 -0.4847
H 2.9727 2.1036 -0.3051
C 1.8480 0.1915 0.9911
H -2.3923 -0.2558 -2.8087
O -2.9615 -1.6007 -0.0690
O 3.6342 1.8595 0.3424
B 3.2314 0.8377 1.1501
C -0.5755 -0.8668 0.6614
H -4.0207 -0.4897 -2.1244
C 0.7437 -0.2753 0.8204
C -3.0308 -0.0872 -1.9445
O 4.0686 0.3851 2.1133
C -2.4367 -0.7516 -0.7406
SMILES: CC(=O)OCC#CB(O)O